Conformers (computed, isolated molecules, atoms numbered as in the SMILES, hydrogens last, machine-learned potential, ±0.004 eV)

CN(C)[C@@H]1N[C@@H]1F:

conformer,shape,relative energy (eV)
1,C1-N2-C4-N5 -79°,0.000
2,C1-N2-C4-N5 -78°,0.034
3,C1-N2-C4-N5 51°,0.180

16
CN(C)[C@@H]1N[C@@H]1F conformer 1, 0.000 eV
C 1.3634 0.1216 -1.1547
N 0.4955 -0.3821 -0.1066
C -0.1126 -1.6497 -0.4667
C -0.5038 0.5696 0.2222
N -0.0580 1.6640 1.0982
C -0.9728 0.6881 1.6123
F -0.4742 -0.1305 2.5668
H 1.8064 1.0597 -0.8281
H 0.8262 0.2903 -2.1013
H 2.1614 -0.5956 -1.3370
H 0.6713 -2.3770 -0.6681
H -0.7504 -1.5750 -1.3611
H -0.7156 -2.0114 0.3639
H -1.2181 0.8255 -0.5656
H -0.5249 2.5370 0.8911
H -1.9936 0.9656 1.8348

16
CN(C)[C@@H]1N[C@@H]1F conformer 2, 0.034 eV
C -1.2100 -0.2782 -1.3662
N -0.3594 -0.7108 -0.2661
C 0.9804 -1.0190 -0.7495
C -0.4458 0.2294 0.7912
N 0.3073 1.5211 0.7095
C 0.5957 0.5979 1.7614
F 1.8449 0.0597 1.7457
H -0.8297 0.6330 -1.8462
H -2.2168 -0.0832 -0.9983
H -1.2635 -1.0695 -2.1110
H 1.5706 -1.4729 0.0384
H 1.5057 -0.1324 -1.1202
H 0.8799 -1.7329 -1.5647
H -1.4595 0.2997 1.1701
H -0.2130 2.3282 1.0261
H 0.3134 0.8301 2.7799

16
CN(C)[C@@H]1N[C@@H]1F conformer 3, 0.180 eV
C 0.8297 -1.2326 -0.2909
N 0.5328 -0.1046 0.5761
C -0.2102 -0.5379 1.7514
C -0.0903 1.0362 0.0062
N -1.3472 1.0012 -0.8384
C -0.0910 1.4283 -1.4082
F 0.4848 0.6240 -2.3483
H 1.5237 -0.9451 -1.0713
H -0.0640 -1.6698 -0.7577
H 1.2922 -2.0043 0.3212
H 0.3755 -1.2796 2.2906
H -1.1827 -0.9792 1.4946
H -0.3832 0.3119 2.4090
H -0.1364 1.8467 0.7217
H -1.5131 0.0435 -1.1372
H -0.0206 2.4613 -1.7186

FC(F)(F)O[C@@H]1[C@@H]2C[C@H](/C=N/c3ncncn3)C[C@@H]21:

conformer,shape,relative energy (eV)
1,F1-C2-O5-C6 -179°; C2-O5-C6-C7 165°; C8-C9-C10-N11 -159°; C10-N11-C12-N13 42°,0.000
2,F1-C2-O5-C6 62°; C2-O5-C6-C7 168°; C8-C9-C10-N11 124°; C10-N11-C12-N13 136°,0.031
3,F1-C2-O5-C6 -57°; C2-O5-C6-C7 168°; C8-C9-C10-N11 122°; C10-N11-C12-N13 47°,0.033
4,F1-C2-O5-C6 62°; C2-O5-C6-C7 167°; C8-C9-C10-N11 122°; C10-N11-C12-N13 -46°,0.042
5,F1-C2-O5-C6 -178°; C2-O5-C6-C7 168°; C8-C9-C10-N11 119°; C10-N11-C12-N13 45°,0.042

FC(F)(F)O[C@H]1[C@@H]2C[C@@H](/C=N/c3ncncn3)C[C@@H]21:

conformer,shape,relative energy (eV)
1,F1-C2-O5-C6 176°; C2-O5-C6-C7 87°; C8-C9-C10-N11 -119°; C10-N11-C12-N13 -44°,0.000
2,F1-C2-O5-C6 64°; C2-O5-C6-C7 -155°; C8-C9-C10-N11 5°; C10-N11-C12-N13 49°,0.010
3,F1-C2-O5-C6 -56°; C2-O5-C6-C7 -154°; C8-C9-C10-N11 123°; C10-N11-C12-N13 50°,0.013
4,F1-C2-O5-C6 -56°; C2-O5-C6-C7 -155°; C8-C9-C10-N11 3°; C10-N11-C12-N13 137°,0.091
5,F1-C2-O5-C6 -176°; C2-O5-C6-C7 -154°; C8-C9-C10-N11 115°; C10-N11-C12-N13 48°,0.095

C=C[C@@H]1C[C@@H](C)OC1=O:

conformer,shape,relative energy (eV)
1,C1-C2-C3-C4 -16°,0.000
2,C1-C2-C3-C4 117°,0.003
3,C1-C2-C3-C4 -131°,0.026
4,C1-C2-C3-C4 115°,0.055

19
C=C[C@@H]1C[C@@H](C)OC1=O conformer 1, 0.000 eV
C -0.4578 -2.8523 0.5395
C -1.1786 -1.8152 0.1194
C -0.6189 -0.4746 -0.2364
C 0.7937 -0.1440 0.2203
C 0.7523 1.3791 0.3525
C 1.1191 2.1183 -0.9152
O -0.6172 1.6813 0.7033
C -1.4383 0.6622 0.3632
O -2.6229 0.7053 0.5198
H -0.9306 -3.7937 0.7760
H 0.6155 -2.7950 0.6584
H -2.2525 -1.9043 0.0115
H -0.7061 -0.3407 -1.3206
H 0.9795 -0.5989 1.1927
H 1.5671 -0.4709 -0.4712
H 1.3559 1.7326 1.1852
H 2.1755 1.9726 -1.1385
H 0.9302 3.1831 -0.7998
H 0.5341 1.7549 -1.7600

19
C=C[C@@H]1C[C@@H](C)OC1=O conformer 2, 0.003 eV
C -2.3375 0.1044 -1.4236
C -1.1027 0.5678 -1.6052
C -0.1969 1.1193 -0.5356
C 1.0701 0.2800 -0.3675
C 0.6306 -0.7649 0.6522
C 1.7279 -1.3112 1.5275
O -0.3246 -0.0710 1.4866
C -0.8316 1.0067 0.8413
O -1.6594 1.7173 1.3317
H -2.8170 0.1156 -0.4539
H -2.9061 -0.2818 -2.2565
H -0.6693 0.5549 -2.5994
H 0.0166 2.1669 -0.7437
H 1.8750 0.8834 0.0545
H 1.4186 -0.1702 -1.2950
H 0.0916 -1.5752 0.1569
H 1.3240 -1.9919 2.2736
H 2.4509 -1.8530 0.9183
H 2.2400 -0.4969 2.0379

19
C=C[C@@H]1C[C@@H](C)OC1=O conformer 3, 0.026 eV
C 0.4013 -3.1316 0.3195
C 0.5654 -1.8125 0.2598
C -0.5674 -0.8291 0.2726
C -0.4704 0.2115 -0.8419
C 0.3838 1.3045 -0.2074
C 0.1127 2.6989 -0.7081
O 0.0628 1.2454 1.1996
C -0.4781 0.0446 1.5221
O -0.8115 -0.2336 2.6350
H 1.2485 -3.8011 0.3095
H -0.5843 -3.5718 0.3885
H 1.5674 -1.3995 0.2022
H -1.5139 -1.3642 0.2923
H -1.4585 0.6137 -1.0693
H -0.0321 -0.1781 -1.7580
H 1.4460 1.0674 -0.3037
H 0.7242 3.4272 -0.1806
H 0.3404 2.7586 -1.7720
H -0.9365 2.9497 -0.5599

19
C=C[C@@H]1C[C@@H](C)OC1=O conformer 4, 0.055 eV
C 0.7549 2.4417 -1.6869
C -0.2283 1.8722 -0.9931
C -0.2910 0.4467 -0.5338
C -0.2789 0.2794 0.9874
C 0.2937 -1.1243 1.1671
C -0.7492 -2.2205 1.1751
O 1.1701 -1.3066 0.0341
C 0.8546 -0.4552 -0.9713
O 1.4192 -0.4846 -2.0256
H 1.6115 1.8811 -2.0290
H 0.6991 3.4901 -1.9414
H -1.0806 2.4729 -0.6948
H -1.1976 -0.0125 -0.9419
H 0.3893 1.0205 1.4251
H -1.2611 0.3832 1.4435
H 0.9270 -1.1981 2.0483
H -0.2702 -3.1968 1.1505
H -1.4065 -2.1383 0.3092
H -1.3559 -2.1508 2.0774

C=C[C@@H]1C[C@H](C)OC1=O:

conformer,shape,relative energy (eV)
1,C1-C2-C3-C4 -15°,0.000
2,C1-C2-C3-C4 -117°,0.020
3,C1-C2-C3-C4 115°,0.058

19
C=C[C@@H]1C[C@H](C)OC1=O conformer 1, 0.000 eV
C 2.2276 -1.3343 1.2638
C 2.1343 -0.1499 0.6637
C 0.8526 0.5763 0.4102
C -0.4521 -0.1942 0.5305
C -1.3774 0.5944 -0.3881
C -2.4826 -0.2024 -1.0289
O -0.5114 1.1014 -1.4293
C 0.7740 1.1286 -1.0083
O 1.6687 1.5434 -1.6841
H 1.3560 -1.8693 1.6155
H 3.1888 -1.8013 1.4181
H 3.0254 0.3603 0.3199
H 0.8175 1.4627 1.0559
H -0.3246 -1.2043 0.1368
H -0.8368 -0.2601 1.5457
H -1.7854 1.4621 0.1365
H -2.0637 -1.0411 -1.5826
H -3.1531 -0.5886 -0.2618
H -3.0577 0.4163 -1.7138

19
C=C[C@@H]1C[C@H](C)OC1=O conformer 2, 0.020 eV
C -1.3957 0.1530 2.9459
C -0.7423 -0.4326 1.9456
C -0.0554 0.3128 0.8516
C -0.6043 0.0889 -0.5545
C 0.6062 0.3883 -1.4282
C 0.6443 -0.3298 -2.7513
O 1.7354 -0.0398 -0.6351
C 1.4055 -0.0932 0.6787
O 2.1839 -0.4173 1.5251
H -1.4479 1.2308 3.0258
H -1.8863 -0.4278 3.7124
H -0.6930 -1.5144 1.8910
H -0.0509 1.3821 1.0836
H -1.4595 0.7168 -0.7919
H -0.8957 -0.9567 -0.6769
H 0.7084 1.4667 -1.5757
H 1.5641 -0.1057 -3.2867
H -0.2000 -0.0166 -3.3650
H 0.5834 -1.4055 -2.5943

19
C=C[C@@H]1C[C@H](C)OC1=O conformer 3, 0.058 eV
C -2.1946 0.6687 -1.9721
C -1.9444 -0.2152 -1.0083
C -0.5978 -0.6831 -0.5485
C -0.2482 -0.2954 0.8886
C 1.2717 -0.3561 0.8813
C 1.9616 0.5647 1.8531
O 1.6400 0.0268 -0.4620
C 0.6078 -0.1639 -1.3197
O 0.7127 0.0446 -2.4929
H -3.2140 0.9475 -2.1956
H -1.4062 1.1091 -2.5630
H -2.7754 -0.6474 -0.4614
H -0.5517 -1.7749 -0.6381
H -0.6869 -0.9510 1.6374
H -0.5765 0.7275 1.0815
H 1.6110 -1.3854 1.0239
H 1.6977 0.2883 2.8734
H 1.6514 1.5934 1.6775
H 3.0418 0.5017 1.7448

C=C(C)[SiH2]Cc1ccc([N+](=O)[O-])cc1:

conformer,shape,relative energy (eV)
1,C1-C2-Si4-C5 98°; C2-Si4-C5-C6 50°; Si4-C5-C6-C7 79°; C8-C9-N10-O11 2°,0.000
2,C1-C2-Si4-C5 -103°; C2-Si4-C5-C6 -51°; Si4-C5-C6-C7 101°; C8-C9-N10-O11 1°,0.001
3,C1-C2-Si4-C5 112°; C2-Si4-C5-C6 -62°; Si4-C5-C6-C7 89°; C8-C9-N10-O11 0°,0.005
4,C1-C2-Si4-C5 113°; C2-Si4-C5-C6 -63°; Si4-C5-C6-C7 88°; C8-C9-N10-O11 -1°,0.005
5,C1-C2-Si4-C5 119°; C2-Si4-C5-C6 178°; Si4-C5-C6-C7 92°; C8-C9-N10-O11 -179°,0.026